Proton affinities (calculated, isolated molecules, 298.15 K, ±0.02 eV)

COC1CCC1C

| ion formed | atom | proton affinity (eV) |
| --- | --- | --- |
| C[OH+]C1CCC1C | O | 8.552 |

c1ncc2ccoc2n1

| ion formed | atom | proton affinity (eV) |
| --- | --- | --- |
| c1nc2occc2c[nH+]1 | N | 9.425 |
| c1ncc2ccoc2[nH+]1 | N | 9.133 |

CC(C)(S)CBr

| ion formed | atom | proton affinity (eV) |
| --- | --- | --- |
| CC(C)([SH2+])CBr | S | 8.309 |

CSc1nc(O)cs1

| ion formed | atom | proton affinity (eV) |
| --- | --- | --- |
| CSc1[nH+]c(O)cs1 | N | 9.459 |
| C[SH+]c1nc(O)cs1 | S | 8.306 |
| CSc1nc([OH2+])cs1 | O | 7.595 |